Computed dissociation curves of SC1=C[C@@H](Cl)C1 and CO, S···O (isolated molecules, molecules kept rigid in the shapes that they have in contact, zero with the same shapes far apart, from a machine-learned potential, ±0.4 kJ/mol):

| distance (Å) | energy (kJ/mol) |
| --- | --- |
| 2.97 | -11 |
| 3.17 | -19 |
| 3.37 | -21 |
| 3.57 | -20 |
| 3.77 | -18 |
| 4.07 | -14 |
| 4.37 | -11 |
| 4.87 | -7 |
| 5.37 | -5 |
| 6.37 | -2 |
| 7.37 | -1 |
| 9.37 | -1 |